# Geometry and vibrations, calculated (gas phase, Å, at the energy minimum)

## FC(F)(F)O[C@H]1C[C@@H]1Cc1ccccc1, C11H11F3O

Frequencies (harmonic, cm-1): 23, 31, 52, 84, 85, 135, 219, 262, 292, 340, 376, 413, 434, 443, 484, 508, 601, 616, 629, 640, 686, 715, 757, 796, 812, 833, 861, 864, 930, 950, 989, 994, 1007, 1007, 1019, 1050, 1060, 1103, 1106, 1116, 1129, 1173, 1185, 1195, 1199, 1229, 1230, 1246, 1273, 1308, 1331, 1336, 1364, 1381, 1434, 1488, 1496, 1508, 1533, 1632, 1654, 3039, 3084, 3152, 3169, 3170, 3174, 3187, 3196, 3197, 3208, 3248
Zero-point energy: 126.5 kcal/mol
Entropy at 298.15 K (vibrations below 60 cm^-1 counted as 60): 478.7 J/(mol K)
Rotational constants (GHz): 1.289, 0.313, 0.287

26
FC(F)(F)O[C@H]1C[C@@H]1Cc1ccccc1 C11H11F3O
F -0.19 -0.43 -3.61
C 0.91 -1.14 -3.34
F 1.17 -1.91 -4.38
F 1.91 -0.27 -3.19
O 0.75 -1.94 -2.27
C 0.42 -1.25 -1.07
C 0.76 -1.97 0.18
C 1.54 -0.74 -0.22
C 1.44 0.58 0.52
C 0.06 0.91 1.01
C -0.83 1.61 0.20
C -2.12 1.89 0.64
C -2.54 1.47 1.90
C -1.65 0.78 2.72
C -0.37 0.50 2.28
H -0.51 -0.71 -1.13
H 1.26 -2.93 0.07
H 0.05 -1.90 0.99
H 2.52 -0.96 -0.62
H 2.13 0.55 1.37
H 1.79 1.37 -0.15
H -0.51 1.94 -0.78
H -2.80 2.43 0.00
H -3.54 1.69 2.24
H -1.97 0.46 3.71
H 0.32 -0.03 2.92

## CCCNCCN, C5H14N2

Frequencies (harmonic, cm-1): 58, 78, 122, 146, 188, 238, 248, 306, 374, 417, 540, 762, 786, 858, 887, 908, 922, 922, 1036, 1057, 1087, 1114, 1144, 1168, 1176, 1241, 1265, 1300, 1326, 1332, 1378, 1392, 1402, 1418, 1430, 1486, 1498, 1506, 1508, 1510, 1514, 1527, 1671, 2938, 2946, 3024, 3026, 3037, 3045, 3049, 3079, 3088, 3111, 3119, 3491, 3492, 3574
Zero-point energy: 123.3 kcal/mol
Entropy at 298.15 K (vibrations below 60 cm^-1 counted as 60): 393.1 J/(mol K)
Rotational constants (GHz): 8.226, 0.894, 0.854

21
CCCNCCN C5H14N2
C 3.30 0.73 -0.14
C 2.08 -0.18 -0.25
C 0.79 0.59 -0.06
N -0.37 -0.29 -0.17
C -1.64 0.41 -0.06
C -2.79 -0.58 -0.12
N -2.81 -1.56 0.96
H 4.22 0.17 -0.28
H 3.27 1.52 -0.88
H 3.35 1.20 0.85
H 2.07 -0.66 -1.23
H 2.13 -0.98 0.49
H 0.77 1.04 0.94
H 0.74 1.42 -0.78
H -0.33 -0.77 -1.06
H -1.65 0.94 0.90
H -1.76 1.17 -0.85
H -3.74 -0.04 -0.11
H -2.74 -1.12 -1.06
H -3.03 -1.10 1.84
H -1.87 -1.93 1.07

## CS(=O)(=O)c1cccc(C(=O)OCCl)c1, C9H9ClO4S

Frequencies (harmonic, cm-1): 26, 28, 51, 79, 101, 108, 172, 196, 222, 257, 287, 315, 321, 350, 394, 428, 447, 467, 519, 539, 558, 667, 693, 737, 747, 773, 787, 837, 854, 948, 971, 975, 978, 1014, 1018, 1024, 1033, 1104, 1111, 1144, 1184, 1189, 1287, 1299, 1321, 1340, 1353, 1381, 1383, 1453, 1460, 1462, 1486, 1513, 1628, 1646, 1801, 3060, 3128, 3166, 3176, 3199, 3209, 3211, 3218, 3225
Zero-point energy: 108.7 kcal/mol
Entropy at 298.15 K (vibrations below 60 cm^-1 counted as 60): 509.0 J/(mol K)
Rotational constants (GHz): 0.878, 0.238, 0.203

24
CS(=O)(=O)c1cccc(C(=O)OCCl)c1 C9H9ClO4S
C -0.24 0.16 -3.49
S 0.66 -1.05 -2.58
O 2.00 -0.58 -2.41
O 0.40 -2.33 -3.18
C -0.13 -1.03 -0.99
C -1.19 -1.89 -0.75
C -1.81 -1.86 0.49
C -1.36 -0.99 1.48
C -0.29 -0.14 1.22
C 0.15 0.76 2.31
O -0.36 0.83 3.39
O 1.23 1.51 1.94
C 1.66 2.45 2.90
Cl 0.71 3.95 2.77
C 0.34 -0.16 -0.02
H -1.28 -0.13 -3.55
H -0.13 1.13 -3.00
H 0.21 0.18 -4.48
H -1.51 -2.57 -1.52
H -2.64 -2.53 0.70
H -1.83 -0.95 2.45
H 1.54 2.07 3.90
H 2.68 2.69 2.65
H 1.19 0.48 -0.23

## F[C@H]1C[C@@H]1/C=C/c1cccs1, C9H9FS

Frequencies (harmonic, cm-1): 32, 60, 85, 104, 188, 252, 293, 354, 392, 448, 502, 521, 584, 648, 701, 707, 766, 797, 817, 853, 870, 902, 914, 922, 974, 980, 1054, 1064, 1087, 1099, 1108, 1112, 1189, 1229, 1234, 1249, 1310, 1332, 1344, 1394, 1427, 1476, 1497, 1564, 1701, 3136, 3156, 3160, 3162, 3195, 3208, 3226, 3251, 3255
Zero-point energy: 97.1 kcal/mol
Entropy at 298.15 K (vibrations below 60 cm^-1 counted as 60): 425.6 J/(mol K)
Rotational constants (GHz): 3.239, 0.369, 0.342

20
F[C@H]1C[C@@H]1/C=C/c1cccs1 C9H9FS
F 3.33 -1.48 -2.65
C 2.57 -0.74 -1.78
C 1.89 0.46 -2.33
C 1.09 -0.77 -1.97
C 0.20 -0.83 -0.79
C -0.23 0.24 -0.11
C -1.08 0.21 1.07
C -1.59 1.30 1.74
C -2.39 0.95 2.85
C -2.49 -0.41 3.02
S -1.59 -1.25 1.82
H 2.99 -0.74 -0.79
H 2.03 0.65 -3.38
H 1.83 1.33 -1.70
H 0.78 -1.37 -2.82
H -0.09 -1.82 -0.46
H 0.03 1.24 -0.45
H -1.39 2.31 1.43
H -2.88 1.66 3.50
H -3.03 -0.95 3.77

## FC(F)/C(=C\c1ccc(C(F)(F)F)cc1)C1CC1, C13H11F5

Frequencies (harmonic, cm-1): 3, 39, 41, 52, 61, 94, 121, 156, 157, 204, 219, 258, 329, 341, 351, 404, 408, 441, 483, 513, 530, 585, 607, 628, 644, 663, 686, 746, 765, 778, 807, 836, 849, 861, 870, 909, 936, 964, 984, 1000, 1037, 1052, 1079, 1085, 1091, 1100, 1130, 1137, 1143, 1178, 1197, 1204, 1207, 1211, 1233, 1263, 1321, 1341, 1351, 1361, 1392, 1414, 1439, 1446, 1474, 1517, 1556, 1620, 1667, 1706, 3126, 3151, 3156, 3160, 3178, 3184, 3195, 3204, 3219, 3238, 3251
Zero-point energy: 134.9 kcal/mol
Entropy at 298.15 K (vibrations below 60 cm^-1 counted as 60): 544.2 J/(mol K)
Rotational constants (GHz): 1.011, 0.165, 0.155

29
FC(F)/C(=C\c1ccc(C(F)(F)F)cc1)C1CC1 C13H11F5
F -2.25 1.79 0.87
C -1.88 1.31 -0.36
F -2.83 1.72 -1.24
C -1.82 -0.19 -0.34
C -0.65 -0.84 -0.29
C 0.69 -0.25 -0.14
C 1.75 -0.77 -0.90
C 3.02 -0.23 -0.81
C 3.26 0.82 0.07
C 4.66 1.37 0.16
F 5.51 0.47 0.67
F 4.73 2.45 0.93
F 5.14 1.70 -1.04
C 2.24 1.33 0.85
C 0.96 0.79 0.75
C -3.13 -0.88 -0.42
C -3.31 -2.28 0.08
C -3.90 -1.13 0.85
H -0.94 1.78 -0.63
H -0.67 -1.92 -0.38
H 1.55 -1.58 -1.58
H 3.82 -0.63 -1.41
H 2.44 2.13 1.55
H 0.17 1.17 1.39
H -3.74 -0.59 -1.27
H -3.98 -2.92 -0.48
H -2.46 -2.78 0.51
H -3.41 -0.86 1.78
H -4.97 -0.99 0.83

## CC/C(=N/O)C(=O)OC, C5H9NO3

Frequencies (harmonic, cm-1): 41, 63, 101, 149, 155, 204, 216, 252, 313, 327, 374, 415, 539, 573, 651, 786, 808, 850, 958, 978, 1023, 1088, 1106, 1183, 1193, 1230, 1289, 1349, 1358, 1409, 1421, 1478, 1482, 1496, 1507, 1509, 1511, 1708, 1790, 3044, 3051, 3068, 3107, 3127, 3132, 3151, 3186, 3846
Zero-point energy: 90.9 kcal/mol
Entropy at 298.15 K (vibrations below 60 cm^-1 counted as 60): 420.2 J/(mol K)
Rotational constants (GHz): 1.874, 1.426, 1.020

18
CC/C(=N/O)C(=O)OC C5H9NO3
C -0.63 2.16 -0.57
C -1.35 0.90 -1.04
C -0.98 -0.30 -0.22
N -1.90 -0.93 0.40
O -1.38 -2.05 1.08
C 0.45 -0.74 -0.24
O 0.99 -1.17 -1.23
O 1.06 -0.53 0.92
C 2.44 -0.94 0.95
H -0.91 3.01 -1.18
H -0.87 2.39 0.47
H 0.45 2.04 -0.64
H -2.43 1.02 -0.98
H -1.09 0.69 -2.08
H -2.17 -2.44 1.46
H 3.00 -0.42 0.19
H 2.51 -2.01 0.77
H 2.80 -0.69 1.94